**Calculated bond dissociation enthalpy by substituent (isolated molecules, 298.15 K, ±2 kJ/mol)**

{"substituent": "methylthio", "molecule": "CSC1CC(=O)N(C(N)=O)C1", "product": "CSC1[CH]N(C(N)=O)C(=O)C1 + [H]", "bond_dissociation_enthalpy_kj_per_mol": 391.5}
{"substituent": "nitro", "molecule": "NC(=O)N1CC([N+](=O)[O-])CC1=O", "product": "NC(=O)N1[CH]C([N+](=O)[O-])CC1=O + [H]", "bond_dissociation_enthalpy_kj_per_mol": 392.4}
{"substituent": "methoxycarbonyl", "molecule": "COC(=O)C1CC(=O)N(C(N)=O)C1", "product": "COC(=O)C1[CH]N(C(N)=O)C(=O)C1 + [H]", "bond_dissociation_enthalpy_kj_per_mol": 398.0}
{"substituent": "dimethylamino", "molecule": "CN(C)C1CC(=O)N(C(N)=O)C1", "product": "CN(C)C1[CH]N(C(N)=O)C(=O)C1 + [H]", "bond_dissociation_enthalpy_kj_per_mol": 403.1}
{"substituent": "ethynyl", "molecule": "C#CC1CC(=O)N(C(N)=O)C1", "product": "C#CC1[CH]N(C(N)=O)C(=O)C1 + [H]", "bond_dissociation_enthalpy_kj_per_mol": 404.3}